Conformers, computed (isolated molecules, atoms numbered as in the SMILES, hydrogens last, machine-learned potential, ±0.1 kcal/mol)

**COC(=O)[C@@H](O)[C@@H](/N=C/c1ccccc1)c1cc(N(C)C)ccn1**

| conformer | shape | energy above the lowest (kcal/mol) |
| --- | --- | --- |
| 1 | C1-O2-C3-O4 -9°; O2-C3-C5-O6 171°; C3-C5-O6-H29 11°; C3-C5-C7-N8 176°; C5-C7-N8-C9 -117°; hydrogen bond O6-H···O4 2.05 Å | 0.00 |
| 2 | C1-O2-C3-O4 0°; O2-C3-C5-O6 3°; C3-C5-O6-H29 70°; C3-C5-C7-N8 169°; C5-C7-N8-C9 103°; hydrogen bond O6-H···N24 1.95 Å | 0.86 |
| 3 | C1-O2-C3-O4 4°; O2-C3-C5-O6 12°; C3-C5-O6-H29 57°; C3-C5-C7-N8 162°; C5-C7-N8-C9 -120°; hydrogen bond O6-H···N24 2.14 Å | 2.07 |
| 4 | C1-O2-C3-O4 0°; O2-C3-C5-O6 180°; C3-C5-O6-H29 65°; C3-C5-C7-N8 170°; C5-C7-N8-C9 4°; hydrogen bond O6-H···N24 1.97 Å | 2.55 |
| 5 | C1-O2-C3-O4 -4°; O2-C3-C5-O6 147°; C3-C5-O6-H29 31°; C3-C5-C7-N8 55°; C5-C7-N8-C9 -116°; hydrogen bond O6-H···O4 2.20 Å | 2.97 |

**COC(=O)[C@@H](O)[C@@](O)(OC1CC1)c1conn1**

| conformer | shape | energy above the lowest (kcal/mol) |
| --- | --- | --- |
| 1 | C1-O2-C3-O4 -6°; O2-C3-C5-O6 164°; C3-C5-O6-H22 24°; C3-C5-C7-O8 -166°; C5-C7-O8-H23 40°; hydrogen bond O6-H···O4 2.09 Å; hydrogen bond O8-H···O6 2.02 Å | 0.00 |
| 2 | C1-O2-C3-O4 2°; O2-C3-C5-O6 -29°; C3-C5-O6-H22 51°; C3-C5-C7-O8 179°; C5-C7-O8-H23 41°; hydrogen bond O8-H···O6 2.14 Å | 2.54 |
| 3 | C1-O2-C3-O4 -2°; O2-C3-C5-O6 116°; C3-C5-O6-H22 74°; C3-C5-C7-O8 -67°; C5-C7-O8-H23 53°; hydrogen bond O8-H···O4 2.01 Å | 3.24 |
| 4 | C1-O2-C3-O4 -4°; O2-C3-C5-O6 160°; C3-C5-O6-H22 4°; C3-C5-C7-O8 -72°; C5-C7-O8-H23 -36°; hydrogen bond O6-H···O4 2.01 Å; hydrogen bond O8-H···O6 2.09 Å | 3.62 |

**COC(=O)[C@@H](O)[C@](O)(OC1CC1)c1conn1**

| conformer | shape | energy above the lowest (kcal/mol) |
| --- | --- | --- |
| 1 | C1-O2-C3-O4 2°; O2-C3-C5-O6 -4°; C3-C5-O6-H22 69°; C3-C5-C7-O8 63°; C5-C7-O8-H23 -41°; hydrogen bond O8-H···O4 1.89 Å | 0.00 |
| 2 | C1-O2-C3-O4 -7°; O2-C3-C5-O6 166°; C3-C5-O6-H22 15°; C3-C5-C7-O8 -159°; C5-C7-O8-H23 26°; hydrogen bond O6-H···O4 2.01 Å; hydrogen bond O8-H···O6 1.96 Å | 1.21 |
| 3 | C1-O2-C3-O4 -4°; O2-C3-C5-O6 169°; C3-C5-O6-H22 14°; C3-C5-C7-O8 72°; C5-C7-O8-H23 143°; hydrogen bond O6-H···O4 1.99 Å; hydrogen bond O8-H···N17 2.10 Å | 1.48 |

**COC(=O)[C@@H](O)[C@@]1(C(C)C)NC[C@@H](C)CO1**

| conformer | shape | energy above the lowest (kcal/mol) |
| --- | --- | --- |
| 1 | C1-O2-C3-O4 -2°; O2-C3-C5-O6 116°; C3-C5-O6-H21 87°; C3-C5-C7-C8 164°; C5-C7-C8-C9 -57°; hydrogen bond O6-H···N11 2.19 Å; hydrogen bond N11-H···O4 2.09 Å | 0.00 |
| 2 | C1-O2-C3-O4 -3°; O2-C3-C5-O6 157°; C3-C5-O6-H21 16°; C3-C5-C7-C8 142°; C5-C7-C8-C9 60°; C5 on C7 axial; C8 on C7 equatorial; C14 on C13 equatorial; hydrogen bond O6-H···O4 2.05 Å | 1.73 |
| 3 | C1-O2-C3-O4 -2°; O2-C3-C5-O6 168°; C3-C5-O6-H21 11°; C3-C5-C7-C8 -50°; C5-C7-C8-C9 -53°; C5 on C7 axial; C8 on C7 equatorial; C14 on C13 equatorial; hydrogen bond O6-H···O4 2.07 Å | 1.96 |
| 4 | C1-O2-C3-O4 -6°; O2-C3-C5-O6 160°; C3-C5-O6-H21 13°; C3-C5-C7-C8 102°; C5-C7-C8-C9 -69°; hydrogen bond O6-H···O4 1.99 Å; hydrogen bond N11-H···O6 2.00 Å | 1.98 |
| 5 | C1-O2-C3-O4 1°; O2-C3-C5-O6 4°; C3-C5-O6-H21 -11°; C3-C5-C7-C8 -48°; C5-C7-C8-C9 -174°; C5 on C7 axial; C8 on C7 equatorial; C14 on C13 equatorial; hydrogen bond N11-H···O4 2.28 Å | 2.49 |